## Proton affinities, calculated (isolated molecules, 298.15 K, machine-learned potential, ±3 kJ/mol)

### CC(=O)OCC=Cc1cccc([N+](=O)[O-])c1

ion formed: atom; proton affinity (kJ/mol)
- CC(=[OH+])OCC=Cc1cccc([N+](=O)[O-])c1: O; 828.9
- CC(=O)[OH+]CC=Cc1cccc([N+](=O)[O-])c1: O; 782.7

### CC(=O)Oc1cccc(C=CCC(C)(C)C)c1

- CC(=[OH+])Oc1cccc(C=CCC(C)(C)C)c1: O; 850.2
- CC(=O)[OH+]c1cccc(C=CCC(C)(C)C)c1: O; 770.8

### CC(=O)Oc1cccc(C=CCC(C)C)c1

- CC(=[OH+])Oc1cccc(C=CCC(C)C)c1: O; 848.7
- CC(=O)[OH+]c1cccc(C=CCC(C)C)c1: O; 768.5

### CC(=O)Oc1cccc(C=CCC(F)(F)F)c1

- CC(=[OH+])Oc1cccc(C=CCC(F)(F)F)c1: O; 836.4
- CC(=O)[OH+]c1cccc(C=CCC(F)(F)F)c1: O; 758.2